Conformers, calculated (isolated molecules, atoms numbered as in the SMILES, hydrogens last, from a machine-learned potential, ±0.1 kcal/mol)

**C[C@@H](C(=O)[C@@]12CCCC[C@H]1CCOC2)c1ccoc1N(O)/C=N\O**

conformer,shape,energy above the lowest (kcal/mol)
1,C1-C2-C3-O4 52°; C2-C3-C5-C6 56°; C1-C2-C15-C16 62°; O18-C19-N20-O21 67°; C19-N20-O21-H46 88°; hydrogen bond O21-H···O13 1.75 Å,0.00
2,C1-C2-C3-O4 46°; C2-C3-C5-C6 68°; C1-C2-C15-C16 -59°; O18-C19-N20-O21 151°; C19-N20-O21-H46 -155°; hydrogen bond O21-H···O24 1.92 Å,0.73
3,C1-C2-C3-O4 28°; C2-C3-C5-C6 36°; C1-C2-C15-C16 -57°; O18-C19-N20-O21 -70°; C19-N20-O21-H46 -163°; hydrogen bond O21-H···O24 1.92 Å,2.46
4,C1-C2-C3-O4 44°; C2-C3-C5-C6 123°; C1-C2-C15-C16 125°; O18-C19-N20-O21 85°; C19-N20-O21-H46 108°; hydrogen bond O21-H···O4 2.09 Å,3.38

**C/N=C(/Cc1ccc(N)cc1)C(C)C**

conformer,shape,energy above the lowest (kcal/mol)
1,N2-C3-C4-C5 108°; C3-C4-C5-C6 120°; C7-C8-N9-H22 156°; N2-C3-C12-C13 146°,0.00
2,N2-C3-C4-C5 -105°; C3-C4-C5-C6 -122°; C7-C8-N9-H22 -27°; N2-C3-C12-C13 -155°,0.16
3,N2-C3-C4-C5 94°; C3-C4-C5-C6 -51°; C7-C8-N9-H22 -27°; N2-C3-C12-C13 -141°,0.39

**C/N=C(\Cc1ccc(N)cc1)C(C)C**

conformer,shape,energy above the lowest (kcal/mol)
1,N2-C3-C4-C5 101°; C3-C4-C5-C6 -39°; C7-C8-N9-H22 156°; N2-C3-C12-C13 95°,0.00
2,N2-C3-C4-C5 104°; C3-C4-C5-C6 134°; C7-C8-N9-H22 156°; N2-C3-C12-C13 95°,0.06
3,N2-C3-C4-C5 89°; C3-C4-C5-C6 158°; C7-C8-N9-H22 157°; N2-C3-C12-C13 -133°,0.50
4,N2-C3-C4-C5 76°; C3-C4-C5-C6 -155°; C7-C8-N9-H22 27°; N2-C3-C12-C13 -20°,0.50
5,N2-C3-C4-C5 127°; C3-C4-C5-C6 -60°; C7-C8-N9-H22 27°; N2-C3-C12-C13 116°,0.57

**ONC1(B(O)O)CCCC1**

conformer,shape,energy above the lowest (kcal/mol)
1,H11-O1-N2-C3 120°; O1-N2-C3-B4 50°; N2-C3-B4-O5 157°; C3-B4-O5-H13 177°; C3-B4-O6-H14 -4°; hydrogen bond O6-H···O1 1.89 Å,0.00
2,H11-O1-N2-C3 -122°; O1-N2-C3-B4 179°; N2-C3-B4-O5 157°; C3-B4-O5-H13 177°; C3-B4-O6-H14 1°,2.01
3,H11-O1-N2-C3 122°; O1-N2-C3-B4 52°; N2-C3-B4-O5 157°; C3-B4-O5-H13 -3°; C3-B4-O6-H14 -5°; hydrogen bond O6-H···O1 1.90 Å,3.33
4,H11-O1-N2-C3 -124°; O1-N2-C3-B4 -168°; N2-C3-B4-O5 29°; C3-B4-O5-H13 176°; C3-B4-O6-H14 -174°,6.10
5,H11-O1-N2-C3 -125°; O1-N2-C3-B4 -160°; N2-C3-B4-O5 31°; C3-B4-O5-H13 178°; C3-B4-O6-H14 -175°,7.20

**CSCOC(=O)/C=C\c1ccco1**

conformer,shape,energy above the lowest (kcal/mol)
1,C1-S2-C3-O4 -70°; S2-C3-O4-C5 -180°; C3-O4-C5-O6 0°; O4-C5-C7-C8 180°; C7-C8-C9-C10 -1°,0.00
2,C1-S2-C3-O4 -69°; S2-C3-O4-C5 -174°; C3-O4-C5-O6 0°; O4-C5-C7-C8 -179°; C7-C8-C9-C10 -1°,0.00
3,C1-S2-C3-O4 76°; S2-C3-O4-C5 -97°; C3-O4-C5-O6 -4°; O4-C5-C7-C8 -53°; C7-C8-C9-C10 168°,1.98

**Cc1ccc(Cc2ccccc2)cc1**

conformer,shape,energy above the lowest (kcal/mol)
1,C4-C5-C6-C7 63°; C5-C6-C7-C8 63°,0.00
2,C4-C5-C6-C7 61°; C5-C6-C7-C8 43°,0.01
3,C4-C5-C6-C7 -80°; C5-C6-C7-C8 -15°,0.16